Computed forces (±0.2 kcal/mol/Å), one bond to hydrogen stretched or pressed. Atoms in the order of the SMILES, hydrogens last

molecule                                    bond     relaxed length (Å)  length (Å)  force on H, away from its neighbour (kcal/mol/Å)  energy above the relaxed shape (kcal/mol)
O=[N+]([O-])c1ccc([C@@H](CO)OP(=O)(O)O)cc1  C17–H27  1.078               0.949       156.1                                             8.9
CN(C)/C(O)=C\C(=O)Cc1ccc(F)cc1              O5–H23   0.962               1.250       -129.8                                            26.0
C=C[C@@H](C)OC/C=C\CCO                      C4–H18   1.089               0.958       147.2                                             8.4
C=C[C@@H](OC/C=C/CC)c1ccco1                 C12–H29  1.074               1.396       -115.2                                            24.9